Computed isomers (isolated molecules, 298.15 K)

**C5H5BrOS (±0.008 eV)**

| isomer | ΔH relative to the lowest isomer listed (eV) |
| --- | --- |
| C=C/C=C(/S)C(=O)Br | 0.241 |
| C=C/C=C(\S)C(=O)Br | 0.000 |

**C7H16N2 (±0.008 eV)**

| isomer | ΔH relative to the lowest isomer listed (eV) |
| --- | --- |
| C[C@@H]1CCC[C@@H](NN)C1 | 0.119 |
| C[C@@H]1CCC[C@H](NN)C1 | 0.000 |

**C4H7F2NO (±0.008 eV)**

| isomer | ΔH relative to the lowest isomer listed (eV) |
| --- | --- |
| CO/C(CF)=N\CF | 0.136 |
| CO/C(CF)=N/CF | 0.000 |

**C11H14N2O (±0.01 eV)**

| isomer | ΔH relative to the lowest isomer listed (eV) |
| --- | --- |
| C=C[C@@H](O/C=C\CN)c1ccncc1 | 0.027 |
| C=C[C@@H](O/C=C/CN)c1ccncc1 | 0.000 |

**C14H12F2O (±0.03 eV)**

| isomer | ΔH relative to the lowest isomer listed (eV) |
| --- | --- |
| COc1ccc(-c2ccc(C(F)F)cc2)cc1 | 0.003 |
| COc1ccc(-c2cccc(C(F)F)c2)cc1 | 0.000 |

**C4H8BrNO4S (±0.02 eV)**

| isomer | ΔH relative to the lowest isomer listed (eV) |
| --- | --- |
| CS(=O)(=O)COC(=O)NCBr | 0.085 |
| CC(=O)OCNS(=O)(=O)CBr | 0.174 |
| CS(=O)(=O)CNC(=O)OCBr | 0.000 |
| COC(=O)CS(=O)(=O)NCBr | 0.258 |
| CS(=O)(=O)[C@@H](Br)CC[N+](=O)[O-] | 3.112 |
| COC(=O)CNS(=O)(=O)CBr | 0.460 |